**Reaction thermochemistry, computed (gas phase, 298.15 K, ±0.6 to 1.3 kcal/mol)**

reaction: type | reaction enthalpy (kcal/mol) | ΔG (kcal/mol)
O=C(Oc1cc(CCO)[nH]n1)C1CCCC(Oc2nc[nH]n2)OC1 + methane (C) = CC1CCCC(Oc2nc[nH]n2)OC1 + O=COc1cc(CCO)[nH]n1: exchange of groups with methane | 8.6 | 4.9
O=C(Oc1cc(CCO)[nH]n1)C1CCCC(Oc2nc[nH]n2)OC1 + chlorine (ClCl) = O=C(Oc1cc(C(Cl)CO)[nH]n1)C1CCCC(Oc2nc[nH]n2)OC1 + hydrogen chloride (Cl): chlorination of a saturated carbon | -26.0 | -25.4
O=C(Oc1cc(CCO)[nH]n1)C1CCCC(Oc2nc[nH]n2)OC1 + chlorine (ClCl) = O=C(Oc1cc(CCO)[nH]n1)C1CCCC(Oc2n[nH]c(Cl)n2)OC1 + hydrogen chloride (Cl): chlorination of the aromatic ring | -23.8 | -23.3
O=C(Oc1cc(CCO)[nH]n1)C1CCCC(Oc2nc[nH]n2)OC1 + methane (C) = ethanol (CCO) + Cc1cc(OC(=O)C2CCCC(Oc3nc[nH]n3)OC2)n[nH]1: exchange of groups with methane | 6.4 | 2.6
O=C(Oc1cc(CCO)[nH]n1)C1CCCC(Oc2nc[nH]n2)OC1 = O=CCc1cc(OC(=O)C2CCCC(Oc3nc[nH]n3)OC2)n[nH]1 + hydrogen ([H][H]): loss of hydrogen from the alcohol | 20.5 | 11.3
O=C(Oc1cc(CCO)[nH]n1)C1CCCC(Oc2nc[nH]n2)OC1 + chlorine (ClCl) = O=C(Oc1cc(CCO)[nH]n1)C1COC(Oc2nc[nH]n2)CC(Cl)C1 + hydrogen chloride (Cl): chlorination of a saturated carbon | -27.0 | -26.3
O=C(Oc1cc(CCO)[nH]n1)C1CCCC(Oc2nc[nH]n2)OC1 = C=Cc1cc(OC(=O)C2CCCC(Oc3nc[nH]n3)OC2)n[nH]1 + water (O): loss of water | 10.2 | -1.8
O=C(Oc1cc(CCO)[nH]n1)C1CCCC(Oc2nc[nH]n2)OC1 + nitric acid (O[N+](=O)[O-]) = O=C(Oc1n[nH]c(CCO)c1[N+](=O)[O-])C1CCCC(Oc2nc[nH]n2)OC1 + water (O): nitration of the aromatic ring with nitric acid | -27.2 | -25.2
CP(C)C1OC1C(F)(F)F + methane (C) = CC1OC1P(C)C + fluoroform (FC(F)F): exchange of groups with methane | 3.0 | 1.6
CP(C)C1OC1C(F)(F)F + water (O) = CP(C)C(O)C(O)C(F)(F)F: opening of the epoxide with water | -21.1 | -9.7
CP(C)C1OC1C(F)(F)F + chlorine (ClCl) = CP(C)C1OC1(Cl)C(F)(F)F + hydrogen chloride (Cl): chlorination of a saturated carbon | -26.6 | -25.5
CP(C)C1OC1C(F)(F)F + chlorine (ClCl) = CP(C)C1(Cl)OC1C(F)(F)F + hydrogen chloride (Cl): chlorination of a saturated carbon | -27.6 | -26.6
N#Cc1ccc(-c2cccc(N)c2)cc1 + nitric acid (O[N+](=O)[O-]) = N#Cc1ccc(-c2cccc(N)c2)cc1[N+](=O)[O-] + water (O): nitration of the aromatic ring with nitric acid | -24.0 | -22.3
N#Cc1ccc(-c2cccc(N)c2)cc1 + chlorine (ClCl) = N#Cc1ccc(-c2cc(N)cc(Cl)c2)cc1 + hydrogen chloride (Cl): chlorination of the aromatic ring | -29.4 | -28.8
N#Cc1ccc(-c2cccc(N)c2)cc1 + nitric acid (O[N+](=O)[O-]) = N#Cc1ccc(-c2cc(N)cc([N+](=O)[O-])c2)cc1 + water (O): nitration of the aromatic ring with nitric acid | -30.2 | -28.7
N#Cc1ccc(-c2cccc(N)c2)cc1 + water (O) = NC(=O)c1ccc(-c2cccc(N)c2)cc1: addition of water to the C≡N bond | -17.2 | -5.7
N#Cc1ccc(-c2cccc(N)c2)cc1 + chlorine (ClCl) = N#Cc1ccc(-c2cccc(N)c2Cl)cc1 + hydrogen chloride (Cl): chlorination of the aromatic ring | -28.5 | -27.7
N#Cc1ccc(-c2cccc(N)c2)cc1 + methane (C) = hydrogen cyanide (C#N) + Cc1ccc(-c2cccc(N)c2)cc1: exchange of groups with methane | 9.4 | 8.2
CSC1CCN(CN)CC1 + chlorine (ClCl) = CSC1CCN(CN)CC1Cl + hydrogen chloride (Cl): chlorination of a saturated carbon | -30.0 | -28.9
CSC1CCN(CN)CC1 + chlorine (ClCl) = CSC1(Cl)CCN(CN)CC1 + hydrogen chloride (Cl): chlorination of a saturated carbon | -32.0 | -30.8
CSC1CCN(CN)CC1 + hydrogen peroxide (OO) = CS(=O)C1CCN(CN)CC1 + water (O): oxidation of the sulfur atom with hydrogen peroxide | -52.6 | -51.0
O=C(O)N(Cc1ccccc1)C(F)F + chlorine (ClCl) = O=C(O)N(Cc1ccccc1)C(F)(F)Cl + hydrogen chloride (Cl): chlorination of a saturated carbon | -23.1 | -21.6
O=C(O)N(Cc1ccccc1)C(F)F + chlorine (ClCl) = O=C(O)N(Cc1ccccc1Cl)C(F)F + hydrogen chloride (Cl): chlorination of the aromatic ring | -29.8 | -29.1
O=C(O)N(Cc1ccccc1)C(F)F + methane (C) = CN(C(=O)O)C(F)F + toluene (Cc1ccccc1): exchange of groups with methane | 2.9 | -1.1
O=C(O)N(Cc1ccccc1)C(F)F + nitric acid (O[N+](=O)[O-]) = O=C(O)N(Cc1ccc([N+](=O)[O-])cc1)C(F)F + water (O): nitration of the aromatic ring with nitric acid | -30.4 | -28.8
O=C(O)N(Cc1ccccc1)C(F)F + chlorine (ClCl) = O=C(O)N(Cc1ccc(Cl)cc1)C(F)F + hydrogen chloride (Cl): chlorination of the aromatic ring | -29.5 | -29.0
O=C(O)N(Cc1ccccc1)C(F)F + methanol (CO) = COC(=O)N(Cc1ccccc1)C(F)F + water (O): esterification with methanol | -5.2 | -4.2
O=C(O)N(Cc1ccccc1)C(F)F + methylamine (CN) = CNC(=O)N(Cc1ccccc1)C(F)F + water (O): condensation of the acid with methylamine | -7.5 | -6.6
O=C(O)N(Cc1ccccc1)C(F)F + nitric acid (O[N+](=O)[O-]) = O=C(O)N(Cc1cccc([N+](=O)[O-])c1)C(F)F + water (O): nitration of the aromatic ring with nitric acid | -30.5 | -29.0
CC(=O)NCCCCCNC(C)=O + methane (C) = CCCCCNC(C)=O + N-methylacetamide (CNC(C)=O): exchange of groups with methane | 7.7 | 2.1
CC(=O)NCCCCCNC(C)=O + chlorine (ClCl) = CC(=O)NCCCCCNC(=O)CCl + hydrogen chloride (Cl): chlorination of a saturated carbon | -27.6 | -26.6
CC(=O)NCCCCCNC(C)=O + chlorine (ClCl) = CC(=O)NCCCC(Cl)CNC(C)=O + hydrogen chloride (Cl): chlorination of a saturated carbon | -30.5 | -30.8
CC(=O)NCCCCCNC(C)=O + water (O) = CC(=O)NCCCCCN + acetic acid (CC(=O)O): hydrolysis of the C(=O)-N bond | 8.9 | 6.4
CC(=O)NCCCCCNC(C)=O + methane (C) = ethane (CC) + CC(=O)NCCCCCNC=O: exchange of groups with methane | 7.0 | 6.3
C#CC1C([N+](=O)[O-])Cc2ncsc2CCN1C#C + hydrogen ([H][H]) = C#CC1C([N+](=O)[O-])Cc2ncsc2CCN1C=C: hydrogenation of the C#C bond to C=C | -47.0 | -37.3
C#CC1C([N+](=O)[O-])Cc2ncsc2CCN1C#C + methane (C) = acetylene (C#C) + C#CN1CCc2scnc2CC([N+](=O)[O-])C1C: exchange of groups with methane | 1.7 | 1.9
C#CC1C([N+](=O)[O-])Cc2ncsc2CCN1C#C + chlorine (ClCl) = C#CC1C([N+](=O)[O-])C(Cl)c2ncsc2CCN1C#C + hydrogen chloride (Cl): chlorination of a saturated carbon | -23.3 | -22.4
C#CC1C([N+](=O)[O-])Cc2ncsc2CCN1C#C + nitric acid (O[N+](=O)[O-]) = C#CC1C([N+](=O)[O-])Cc2nc([N+](=O)[O-])sc2CCN1C#C + water (O): nitration of the aromatic ring with nitric acid | -22.2 | -20.8
C#CC1C([N+](=O)[O-])Cc2ncsc2CCN1C#C + hydrogen ([H][H]) = C#CN1CCc2scnc2CC([N+](=O)[O-])C1C=C: hydrogenation of the C#C bond to C=C | -43.7 | -34.6
C#CC1C([N+](=O)[O-])Cc2ncsc2CCN1C#C + 3 hydrogen ([H][H]) = C#CC1C(N)Cc2ncsc2CCN1C#C + 2 water (O): reduction of the nitro group with hydrogen | -106.6 | -103.2
C#CC1C([N+](=O)[O-])Cc2ncsc2CCN1C#C + chlorine (ClCl) = C#CC1C([N+](=O)[O-])Cc2ncsc2CC(Cl)N1C#C + hydrogen chloride (Cl): chlorination of a saturated carbon | -25.1 | -24.1
C#CC1C([N+](=O)[O-])Cc2ncsc2CCN1C#C + chlorine (ClCl) = C#CC1C([N+](=O)[O-])Cc2nc(Cl)sc2CCN1C#C + hydrogen chloride (Cl): chlorination of the aromatic ring | -26.6 | -26.0
Cc1sc(OC(NN)(NN)n2cc(Br)nn2)cc1CC#N + water (O) = Cc1sc(OC(NN)(NN)n2cc(Br)nn2)cc1CC(N)=O: addition of water to the C≡N bond | -15.5 | -4.1
Cc1sc(OC(NN)(NN)n2cc(Br)nn2)cc1CC#N + chlorine (ClCl) = Cc1sc(OC(NN)(NN)n2nnc(Br)c2Cl)cc1CC#N + hydrogen chloride (Cl): chlorination of the aromatic ring | -20.2 | -19.6
Cc1sc(OC(NN)(NN)n2cc(Br)nn2)cc1CC#N + chlorine (ClCl) = N#CCc1cc(OC(NN)(NN)n2cc(Br)nn2)sc1CCl + hydrogen chloride (Cl): chlorination of a saturated carbon | -23.0 | -21.9
Cc1sc(OC(NN)(NN)n2cc(Br)nn2)cc1CC#N + chlorine (ClCl) = Cc1sc(OC(NN)(NN)n2cc(Br)nn2)c(Cl)c1CC#N + hydrogen chloride (Cl): chlorination of the aromatic ring | -28.9 | -28.0
Cc1sc(OC(NN)(NN)n2cc(Br)nn2)cc1CC#N + methane (C) = hydrogen cyanide (C#N) + CCc1cc(OC(NN)(NN)n2cc(Br)nn2)sc1C: exchange of groups with methane | 8.7 | 7.4
Cc1sc(OC(NN)(NN)n2cc(Br)nn2)cc1CC#N + chlorine (ClCl) = Cc1sc(OC(NN)(NN)n2cc(Br)nn2)cc1C(Cl)C#N + hydrogen chloride (Cl): chlorination of a saturated carbon | -22.3 | -21.7
Cc1sc(OC(NN)(NN)n2cc(Br)nn2)cc1CC#N + nitric acid (O[N+](=O)[O-]) = Cc1sc(OC(NN)(NN)n2nnc(Br)c2[N+](=O)[O-])cc1CC#N + water (O): nitration of the aromatic ring with nitric acid | -14.7 | -13.0
Cc1sc(OC(NN)(NN)n2cc(Br)nn2)cc1CC#N + hydrogen chloride (Cl) = Cc1sc(OC(NN)(NN)n2cc(Cl)nn2)cc1CC#N + hydrogen bromide (Br): exchange of bromine for chlorine | 3.6 | 3.0
O=C(Cc1ccco1)C(O)OC(F)(F)F + chlorine (ClCl) = O=C(Cc1ccco1)C(O)(Cl)OC(F)(F)F + hydrogen chloride (Cl): chlorination of a saturated carbon | -26.1 | -25.4
O=C(Cc1ccco1)C(O)OC(F)(F)F + hydrogen ([H][H]) = OC(Cc1ccco1)C(O)OC(F)(F)F: hydrogenation of the C=O bond | -18.7 | -9.6
O=C(Cc1ccco1)C(O)OC(F)(F)F + hydroxylamine (NO) = ON=C(Cc1ccco1)C(O)OC(F)(F)F + water (O): oxime formation | -11.1 | -9.5
O=C(Cc1ccco1)C(O)OC(F)(F)F + nitric acid (O[N+](=O)[O-]) = O=C(Cc1cc([N+](=O)[O-])co1)C(O)OC(F)(F)F + water (O): nitration of the aromatic ring with nitric acid | -25.7 | -23.9
O=C(Cc1ccco1)C(O)OC(F)(F)F + methylamine (CN) = CN=C(Cc1ccco1)C(O)OC(F)(F)F + water (O): imine formation with methylamine | -4.5 | -3.6
O=C(Cc1ccco1)C(O)OC(F)(F)F + chlorine (ClCl) = O=C(Cc1ccc(Cl)o1)C(O)OC(F)(F)F + hydrogen chloride (Cl): chlorination of the aromatic ring | -25.2 | -24.5
O=C(Cc1ccco1)C(O)OC(F)(F)F + chlorine (ClCl) = O=C(Cc1cc(Cl)co1)C(O)OC(F)(F)F + hydrogen chloride (Cl): chlorination of the aromatic ring | -24.6 | -24.0
O=C(Cc1ccco1)C(O)OC(F)(F)F + methane (C) = 2-(2-oxopropyl)furan (CC(=O)Cc1ccco1) + OCOC(F)(F)F: exchange of groups with methane | 4.2 | 0.7
CC(C#N)c1ccc(F)cc1 + chlorine (ClCl) = CC(C#N)c1ccc(F)c(Cl)c1 + hydrogen chloride (Cl): chlorination of the aromatic ring | -26.4 | -25.8
CC(C#N)c1ccc(F)cc1 + chlorine (ClCl) = CC(Cl)(C#N)c1ccc(F)cc1 + hydrogen chloride (Cl): chlorination of a saturated carbon | -25.0 | -24.1
CC(C#N)c1ccc(F)cc1 + methane (C) = acetonitrile (CC#N) + CCc1ccc(F)cc1: exchange of groups with methane | 1.5 | 0.0
CC(C#N)c1ccc(F)cc1 + water (O) = CC(C(N)=O)c1ccc(F)cc1: addition of water to the C≡N bond | -18.3 | -6.9
CC(C#N)c1ccc(F)cc1 + chlorine (ClCl) = N#CC(CCl)c1ccc(F)cc1 + hydrogen chloride (Cl): chlorination of a saturated carbon | -26.3 | -25.8
CC(C#N)c1ccc(F)cc1 + methane (C) = hydrogen cyanide (C#N) + CC(C)c1ccc(F)cc1: exchange of groups with methane | 8.5 | 8.1
CC(C#N)c1ccc(F)cc1 + nitric acid (O[N+](=O)[O-]) = CC(C#N)c1ccc(F)c([N+](=O)[O-])c1 + water (O): nitration of the aromatic ring with nitric acid | -22.5 | -21.1
CC(C#N)c1ccc(F)cc1 + nitric acid (O[N+](=O)[O-]) = CC(C#N)c1ccc(F)cc1[N+](=O)[O-] + water (O): nitration of the aromatic ring with nitric acid | -25.8 | -24.0
c1cnc2ncc(CNc3cccc4ccccc34)cc2c1 + chlorine (ClCl) = Clc1c(CNc2cccc3ccccc23)cnc2ncccc12 + hydrogen chloride (Cl): chlorination of the aromatic ring | -28.5 | -27.8
c1cnc2ncc(CNc3cccc4ccccc34)cc2c1 + chlorine (ClCl) = Clc1ccnc2ncc(CNc3cccc4ccccc34)cc12 + hydrogen chloride (Cl): chlorination of the aromatic ring | -29.2 | -28.4
c1cnc2ncc(CNc3cccc4ccccc34)cc2c1 + chlorine (ClCl) = ClC(Nc1cccc2ccccc12)c1cnc2ncccc2c1 + hydrogen chloride (Cl): chlorination of a saturated carbon | -30.7 | -30.2
c1cnc2ncc(CNc3cccc4ccccc34)cc2c1 + methane (C) = CNc1cccc2ccccc12 + Cc1cnc2ncccc2c1: exchange of groups with methane | 4.1 | 0.1
c1cnc2ncc(CNc3cccc4ccccc34)cc2c1 + nitric acid (O[N+](=O)[O-]) = O=[N+]([O-])c1cc(NCc2cnc3ncccc3c2)c2ccccc2c1 + water (O): nitration of the aromatic ring with nitric acid | -31.0 | -29.5
c1cnc2ncc(CNc3cccc4ccccc34)cc2c1 + nitric acid (O[N+](=O)[O-]) = O=[N+]([O-])c1cnc2ncc(CNc3cccc4ccccc34)cc2c1 + water (O): nitration of the aromatic ring with nitric acid | -28.2 | -26.6
CC(C)c1nnc(S)s1 + methane (C) = propane (CCC) + Cc1nnc(S)s1: exchange of groups with methane | 4.4 | 2.3
CC(C)c1nnc(S)s1 + chlorine (ClCl) = CC(CCl)c1nnc(S)s1 + hydrogen chloride (Cl): chlorination of a saturated carbon | -27.6 | -26.9
CC(C)c1nnc(S)s1 + chlorine (ClCl) = CC(C)(Cl)c1nnc(S)s1 + hydrogen chloride (Cl): chlorination of a saturated carbon | -30.2 | -29.2